Distorted molecules: computed positions (pm), displacements from the relaxed shape (pm), forces (nN, ±0.014) and work on the way back, half of force times distance (zJ); atoms in the order of the SMILES, hydrogens last

**CC(=O)C[C@@H](O)/C=C/C(=O)C1CCC1**

| atom | x (pm) | y (pm) | z (pm) | dx (pm) | dy (pm) | dz (pm) | Fx (nN) | Fy (nN) | Fz (nN) | work (zJ) |
| --- | --- | --- | --- | --- | --- | --- | --- | --- | --- | --- |
| C1 | 171.0 | -254.8 | 460.8 | 0.8 | -3.4 | -4.7 | 1.448 | 0.889 | 6.285 | 16 |
| C2 | 190.1 | -236.0 | 320.5 | 6.9 | -1.5 | 3.8 | -6.966 | 8.374 | -0.236 | 31 |
| O3 | 247.6 | -304.7 | 248.2 | 0.0 | 7.5 | -0.9 | 5.832 | -6.701 | -4.797 | 23 |
| C4 | 114.0 | -113.5 | 252.0 | 2.8 | 3.2 | -3.0 | -3.422 | -1.085 | 7.012 | 17 |
| C5 | 146.3 | -101.5 | 113.1 | 2.6 | -2.9 | 6.2 | -5.026 | 4.751 | -4.841 | 28 |
| O6 | 107.4 | -206.2 | 35.6 | 4.3 | 4.6 | 3.8 | 1.134 | -6.186 | -0.211 | 12 |
| C7 | 79.1 | 26.1 | 47.9 | 2.1 | 2.2 | -6.2 | -0.492 | -1.389 | 1.012 | 5 |
| C8 | -11.5 | 30.9 | -54.3 | -1.0 | 5.5 | -7.8 | 3.554 | -5.033 | 3.191 | 28 |
| C9 | -72.8 | 152.0 | -92.5 | -0.4 | -1.0 | -1.2 | -2.150 | 5.499 | -0.223 | 2 |
| O10 | -47.3 | 260.0 | -34.5 | -2.9 | -0.1 | 6.2 | -0.919 | -2.705 | -2.128 | 5 |
| C11 | -175.3 | 140.1 | -208.2 | -6.4 | -1.4 | -2.6 | 2.200 | 0.017 | 2.273 | 10 |
| C12 | -112.6 | 100.0 | -343.3 | -4.9 | -3.8 | 0.4 | 3.364 | 2.234 | 0.185 | 12 |
| C13 | -204.3 | 205.6 | -404.0 | 1.7 | 1.4 | 3.8 | -2.089 | -1.207 | -8.124 | 18 |
| C14 | -229.7 | 266.1 | -275.0 | -5.0 | -3.7 | -5.8 | 3.586 | 4.134 | 4.589 | 30 |
| H15 | 66.6 | -259.7 | 495.2 | 1.6 | 3.6 | 3.4 | 0.387 | -0.380 | -0.913 | 2 |
| H16 | 208.6 | -162.4 | 520.4 | 2.5 | -0.4 | 3.8 | -0.504 | -2.286 | -1.748 | 3 |
| H17 | 229.0 | -343.6 | 493.8 | 2.6 | -5.3 | -4.3 | -0.849 | 0.900 | -0.039 | 3 |
| H18 | 0.5 | -132.1 | 264.9 | -3.1 | 0.2 | -2.2 | 2.562 | 0.137 | -0.312 | 4 |
| H19 | 131.1 | -22.9 | 314.5 | -4.9 | 3.8 | 2.8 | 0.179 | -0.595 | -1.027 | 3 |
| H20 | 244.7 | -85.1 | 100.1 | -7.6 | -0.3 | 2.2 | 6.132 | 0.984 | -0.402 | 24 |
| H21 | 164.6 | -284.6 | 66.5 | 8.9 | -0.3 | 1.2 | -2.239 | 2.665 | -1.247 | 11 |
| H22 | 103.2 | 115.8 | 102.5 | 1.4 | -2.1 | 0.2 | 0.075 | 0.752 | -0.244 | 1 |
| H23 | -37.6 | -67.7 | -95.7 | -0.1 | -1.4 | 1.6 | -0.077 | 1.149 | -0.339 | 1 |
| H24 | -247.1 | 64.9 | -178.7 | 0.5 | -5.6 | 0.5 | -0.799 | -0.030 | 0.132 | 0 |
| H25 | -116.9 | -2.2 | -372.1 | -3.7 | -1.9 | 2.5 | -0.357 | -1.149 | -0.630 | -1 |
| H26 | -3.6 | 134.6 | -351.4 | 1.1 | -3.7 | -0.4 | -2.261 | -0.811 | 0.416 | 0 |
| H27 | -300.0 | 155.8 | -442.8 | -2.9 | 1.3 | -2.0 | 1.987 | 0.897 | 0.502 | 3 |
| H28 | -162.9 | 269.1 | -492.0 | 5.3 | 2.6 | -3.4 | -1.120 | -1.564 | 2.481 | 9 |
| H29 | -320.8 | 308.3 | -241.0 | 3.9 | 7.4 | -0.6 | -2.014 | -0.094 | -0.260 | 4 |
| H30 | -156.4 | 352.6 | -254.0 | -1.0 | 0.4 | -1.2 | -1.154 | -2.168 | -0.361 | 0 |

Sum of the work: 305 zJ. Energy above the relaxed shape: 306 zJ

**O=C(O)Cc1cccc(C[N+](=O)[O-])c1**

| atom | x (pm) | y (pm) | z (pm) | dx (pm) | dy (pm) | dz (pm) | Fx (nN) | Fy (nN) | Fz (nN) | work (zJ) |
| --- | --- | --- | --- | --- | --- | --- | --- | --- | --- | --- |
| O1 | -239.5 | 187.9 | 24.0 | 3.4 | -3.1 | 1.3 | 1.292 | 5.868 | -3.887 | 9 |
| C2 | -282.4 | 101.6 | 86.6 | -0.9 | 3.3 | -2.0 | -1.712 | -7.544 | 5.414 | 17 |
| O3 | -407.9 | 95.8 | 147.8 | -3.0 | 2.2 | 4.7 | 1.558 | 1.346 | -2.002 | 6 |
| C4 | -202.6 | -28.9 | 119.0 | 1.9 | -1.1 | -1.0 | -2.453 | 2.127 | 1.693 | 4 |
| C5 | -59.1 | -14.2 | 91.9 | -1.1 | 3.7 | 2.7 | 1.560 | -0.992 | -1.402 | 5 |
| C6 | 35.5 | -22.9 | 194.0 | -0.7 | -0.6 | 2.4 | 1.241 | 0.636 | -1.173 | 2 |
| C7 | 172.5 | -14.1 | 164.6 | 0.4 | -1.4 | 1.2 | -3.051 | 0.284 | -1.737 | 2 |
| C8 | 210.9 | 3.1 | 32.5 | -4.1 | 0.9 | 0.2 | 4.897 | -0.119 | 1.115 | 10 |
| C9 | 121.6 | 8.9 | -69.7 | 0.2 | 1.4 | 1.2 | -2.582 | -0.797 | -2.055 | 2 |
| C10 | 163.2 | 19.5 | -214.4 | -3.5 | -2.0 | -1.3 | 4.192 | 0.277 | 1.864 | 9 |
| N11 | 190.3 | -117.2 | -274.8 | 1.5 | -2.2 | -2.9 | -3.033 | 2.131 | 0.764 | 6 |
| O12 | 301.2 | -161.1 | -264.5 | -0.1 | 0.6 | -0.3 | 1.842 | -1.200 | -0.145 | 0 |
| O13 | 92.0 | -171.2 | -323.8 | 0.3 | 0.0 | -3.7 | 0.489 | -0.560 | -0.266 | -1 |
| C14 | -14.6 | -4.1 | -41.3 | -0.4 | -1.2 | 0.8 | 0.775 | 0.735 | 1.578 | 0 |
| H15 | -452.4 | 175.5 | 113.3 | -3.2 | 0.3 | -3.5 | -0.061 | -0.538 | 0.590 | 1 |
| H16 | -250.0 | -105.4 | 61.0 | 1.4 | 2.0 | -0.7 | -0.245 | -0.968 | -0.673 | 1 |
| H17 | -222.5 | -52.5 | 224.5 | -1.0 | 0.1 | -0.2 | 0.135 | 0.036 | -0.546 | 0 |
| H18 | 5.5 | -30.8 | 295.6 | 2.3 | 2.6 | 1.6 | -0.556 | -0.249 | 1.027 | 0 |
| H19 | 243.5 | -16.7 | 240.9 | -0.8 | -0.2 | -2.8 | 1.587 | -0.169 | 1.670 | 3 |
| H20 | 321.6 | 8.7 | 11.4 | 1.1 | -0.4 | 1.9 | -2.145 | -0.001 | 0.176 | 1 |
| H21 | 262.2 | 71.9 | -218.1 | 0.2 | -0.9 | 2.6 | -1.427 | -0.704 | -0.237 | 0 |
| H22 | 92.8 | 69.5 | -274.2 | 1.6 | 0.9 | 1.0 | -1.531 | 0.562 | -1.208 | 2 |
| H23 | -84.2 | 3.1 | -121.7 | 2.1 | 1.5 | 1.1 | -0.769 | -0.163 | -0.560 | 1 |

Sum of the work: 80 zJ. Energy above the relaxed shape: 80 zJ

**C=CCC[C@@H](O)OC**

| atom | x (pm) | y (pm) | z (pm) | dx (pm) | dy (pm) | dz (pm) | Fx (nN) | Fy (nN) | Fz (nN) | work (zJ) |
| --- | --- | --- | --- | --- | --- | --- | --- | --- | --- | --- |
| C1 | 138.4 | 221.4 | 49.6 | -3.5 | 1.5 | -2.2 | 3.169 | -0.456 | 2.863 | 9 |
| C2 | 21.8 | 212.8 | -9.4 | -2.2 | 2.8 | 0.4 | -0.334 | 0.589 | -1.743 | -1 |
| C3 | -91.5 | 136.5 | 37.9 | 1.3 | 4.9 | -4.1 | -1.450 | -4.350 | 4.472 | 21 |
| C4 | -136.1 | 20.6 | -53.2 | 3.7 | -0.1 | -0.8 | -2.757 | -0.948 | -0.321 | 5 |
| C5 | -41.5 | -100.9 | -67.0 | 0.9 | -5.8 | -0.3 | 0.589 | 5.117 | 2.177 | 15 |
| O6 | 76.4 | -62.6 | -133.0 | 0.4 | -1.6 | 1.0 | -0.503 | -2.457 | -1.187 | -1 |
| O7 | -16.1 | -145.3 | 65.6 | 1.2 | -0.9 | 3.3 | -0.749 | 0.786 | -1.971 | 4 |
| C8 | 53.8 | -264.2 | 60.7 | 0.0 | 2.5 | 0.2 | 0.600 | -3.422 | 0.706 | 4 |
| H9 | 158.6 | 170.2 | 148.0 | -1.1 | 0.8 | 2.1 | -0.551 | 0.947 | -1.833 | 1 |
| H10 | 222.5 | 277.6 | 8.1 | -0.1 | -1.0 | -2.2 | -0.634 | -0.271 | 0.097 | 0 |
| H11 | 8.1 | 258.6 | -105.5 | -1.5 | -2.5 | -0.9 | 0.065 | 0.615 | -0.608 | 1 |
| H12 | -67.9 | 87.3 | 140.2 | 0.2 | -1.5 | 1.1 | -0.228 | 1.386 | -2.369 | 2 |
| H13 | -179.9 | 196.0 | 59.9 | -3.6 | -4.3 | 3.0 | 0.020 | 0.563 | -0.498 | 2 |
| H14 | -158.2 | 61.6 | -153.1 | 0.4 | 0.6 | -1.1 | 0.401 | -0.489 | 0.209 | 0 |
| H15 | -236.9 | -21.2 | -17.4 | -3.1 | -1.2 | -2.4 | 2.205 | 1.055 | -0.376 | 4 |
| H16 | -86.9 | -173.9 | -127.9 | -0.1 | 0.4 | 0.0 | -0.674 | -1.939 | -0.842 | 0 |
| H17 | 112.5 | 13.2 | -90.9 | -0.7 | -3.0 | -0.8 | 0.568 | 1.585 | 1.058 | 3 |
| H18 | -2.0 | -346.2 | 8.7 | 1.7 | -2.2 | 0.0 | 0.218 | 1.015 | 0.529 | 1 |
| H19 | 150.7 | -258.8 | 11.7 | 0.4 | -3.4 | 0.4 | 0.148 | 0.612 | -0.185 | 1 |
| H20 | 71.0 | -296.7 | 163.5 | 2.5 | -0.3 | -0.4 | -0.103 | 0.068 | -0.179 | 0 |

Sum of the work: 71 zJ. Energy above the relaxed shape: 72 zJ

**CC(=O)OCC(=O)Cc1ccc(N)cc1**

| atom | x (pm) | y (pm) | z (pm) | dx (pm) | dy (pm) | dz (pm) | Fx (nN) | Fy (nN) | Fz (nN) | work (zJ) |
| --- | --- | --- | --- | --- | --- | --- | --- | --- | --- | --- |
| C1 | 492.5 | -113.8 | 79.4 | -1.7 | -0.6 | 0.7 | 2.762 | 0.367 | -1.622 | 3 |
| C2 | 373.0 | -64.9 | 8.9 | 1.3 | -2.1 | 0.0 | -1.929 | 0.774 | -0.569 | 2 |
| O3 | 363.4 | -32.3 | -106.6 | -0.9 | -2.3 | 0.0 | 0.578 | -0.098 | -0.153 | 0 |
| O4 | 266.7 | -56.9 | 92.4 | -0.2 | -0.1 | -1.3 | -0.189 | 0.195 | 0.654 | 0 |
| C5 | 144.9 | -17.8 | 30.0 | -0.4 | 0.9 | -1.6 | -0.251 | -0.387 | 2.518 | 2 |
| C6 | 94.0 | -126.2 | -57.6 | 0.4 | 1.5 | 3.5 | 1.272 | -4.052 | -2.122 | 6 |
| O7 | 142.9 | -240.3 | -57.1 | 5.0 | -0.4 | 0.1 | -1.729 | 3.531 | 0.247 | 5 |
| C8 | -16.1 | -85.6 | -153.9 | 0.7 | 0.3 | 2.1 | -0.454 | -0.744 | -0.965 | 1 |
| C9 | -127.0 | -12.1 | -84.4 | -0.5 | -2.2 | 1.7 | -0.018 | 3.274 | -0.989 | 4 |
| C10 | -141.5 | 130.5 | -100.8 | -1.5 | 2.5 | -1.6 | 1.700 | -3.583 | -0.192 | 6 |
| C11 | -236.7 | 195.6 | -30.1 | 1.3 | -2.2 | -0.5 | -1.793 | 3.138 | 0.506 | 5 |
| C12 | -328.9 | 130.2 | 55.1 | -3.2 | -0.4 | -0.4 | 1.295 | 2.247 | -0.404 | 2 |
| N13 | -420.3 | 202.3 | 132.1 | 0.0 | 1.6 | 1.7 | -1.043 | 0.573 | -0.566 | 0 |
| C14 | -314.2 | -3.8 | 70.0 | -1.5 | 4.0 | 0.9 | -0.303 | -2.663 | 0.068 | 5 |
| C15 | -216.7 | -73.8 | -1.0 | -2.1 | 2.7 | -0.2 | 0.318 | -1.810 | 0.194 | 3 |
| H16 | 577.8 | -116.5 | 5.8 | 0.8 | -0.7 | -3.1 | -1.511 | -0.145 | 1.382 | 3 |
| H17 | 519.1 | -46.4 | 160.1 | 1.4 | 1.9 | -2.7 | -0.117 | 0.067 | 0.221 | 0 |
| H18 | 474.0 | -211.3 | 120.0 | -0.5 | 1.4 | 2.2 | -0.097 | -0.715 | 0.307 | 0 |
| H19 | 156.9 | 74.5 | -23.8 | -0.4 | 0.2 | 0.2 | -0.021 | 0.585 | -0.456 | 0 |
| H20 | 68.7 | -3.8 | 111.1 | -4.9 | -1.1 | -0.7 | 1.312 | 0.051 | -0.898 | 3 |
| H21 | -56.2 | -175.9 | -203.8 | -2.1 | 0.3 | 0.3 | 0.648 | 0.551 | 0.504 | 1 |
| H22 | 28.6 | -21.8 | -233.7 | -0.6 | 1.2 | -1.1 | -0.267 | -0.561 | 0.958 | 1 |
| H23 | -72.0 | 181.5 | -167.2 | 1.2 | -0.7 | -2.3 | -0.388 | 0.130 | 0.283 | 1 |
| H24 | -243.4 | 305.6 | -41.5 | 3.0 | 0.4 | -0.3 | -0.151 | -1.165 | 0.228 | 0 |
| H25 | -498.5 | 142.7 | 158.5 | 1.9 | -3.5 | 0.9 | 0.275 | 0.824 | -0.032 | 1 |
| H26 | -452.1 | 290.2 | 88.9 | -4.1 | 1.4 | -1.4 | 0.377 | -1.371 | 0.592 | 2 |
| H27 | -380.5 | -60.7 | 134.1 | -0.8 | 0.9 | -1.0 | -0.068 | 0.173 | 0.077 | 0 |
| H28 | -209.5 | -183.1 | 8.7 | -3.2 | 0.7 | -2.7 | -0.208 | 0.814 | 0.233 | 0 |

Sum of the work: 57 zJ. Energy above the relaxed shape: 58 zJ